## Electron affinities of radicals, calculated (isolated molecules, 298.15 K, ±1.8 kJ/mol)

radical	anion	electron affinity (kJ/mol)
Cc1ccc2c(c1)[N]C=C2N(C)C	Cc1ccc2c(N(C)C)c[n-]c2c1	180.9
C=CCC([NH])CO	C=CCC([NH-])CO	152.3
C=CCC(N)C[O]	C=CCC(N)C[O-]	207.8